Calculated isomers (gas phase, 298.15 K)

**C6H10N2O2 (±0.8 kJ/mol)**

{"isomer": "CC(=O)N[C@H]1C[C@H]1C(N)=O", "relative_enthalpy_kj_per_mol": 0}
{"isomer": "CC(=O)N[C@H]1C[C@@H]1C(N)=O", "relative_enthalpy_kj_per_mol": 0}

**C11H14N6O4S3 (±1.4 kJ/mol)**

{"isomer": "Nc1ccc(NS(=O)(=O)[C@H]2c3nnsc3C[C@H]2S(N)(=O)=O)cc1N", "relative_enthalpy_kj_per_mol": 0}
{"isomer": "Nc1ccc(NS(=O)(=O)[C@H]2c3nnsc3C[C@@H]2S(N)(=O)=O)cc1N", "relative_enthalpy_kj_per_mol": 4}

**C15H23N5SSi (±1.3 kJ/mol)**

{"isomer": "C[Si](C)(C)[C@H]1CC[C@@H](CNc2ncccn2)Nc2nscc21", "relative_enthalpy_kj_per_mol": 0}
{"isomer": "C[Si](C)(C)[C@H]1CC[C@H](CNc2ncccn2)Nc2nscc21", "relative_enthalpy_kj_per_mol": 7}

**C14H12N8O (±1.4 kJ/mol)**

{"isomer": "C#C[C@]1(N)Cc2nc(/C=N/c3cnc(/C=N\\O)nc3)nc(N)c21", "relative_enthalpy_kj_per_mol": 0}
{"isomer": "C#C[C@]1(N)Cc2nc(/C=N\\c3cnc(/C=N\\O)nc3)nc(N)c21", "relative_enthalpy_kj_per_mol": 2}
{"isomer": "C#C[C@]1(N)Cc2nc(/C=N/c3cnc(/C=N/O)nc3)nc(N)c21", "relative_enthalpy_kj_per_mol": 5}
{"isomer": "C#C[C@]1(N)Cc2nc(/C=N\\c3cnc(/C=N/O)nc3)nc(N)c21", "relative_enthalpy_kj_per_mol": 10}

**C9H13NO3 (±1 kJ/mol)**

{"isomer": "COC(=O)/C=C/[C@H]1C[C@H]1NC(C)=O", "relative_enthalpy_kj_per_mol": 0}
{"isomer": "COC(=O)/C=C\\[C@H]1C[C@@H]1NC(C)=O", "relative_enthalpy_kj_per_mol": 5}
{"isomer": "COC(=O)/C=C\\[C@H]1C[C@H]1NC(C)=O", "relative_enthalpy_kj_per_mol": 5}

**C6H12BO4P (±0.9 kJ/mol)**

{"isomer": "CP(C)[C@H](O)/C=C/C(=O)B(O)O", "relative_enthalpy_kj_per_mol": 0}
{"isomer": "CP(C)[C@H](O)/C=C\\C(=O)B(O)O", "relative_enthalpy_kj_per_mol": 11}

**C16H19N (±3 kJ/mol)**

{"isomer": "CC(C)(C)[C@H]1CCC=C1c1ccc(C#N)cc1", "relative_enthalpy_kj_per_mol": 0}
{"isomer": "N#Cc1ccc([C@@H]2CC[C@@H](C3CC3)CC2)cc1", "relative_enthalpy_kj_per_mol": 35}
{"isomer": "C=C[C@H](CC#N)C[C@@H](C=C)c1ccc(C)cc1", "relative_enthalpy_kj_per_mol": 91}
{"isomer": "C=C[C@H](CC#N)C[C@H](C=C)Cc1ccccc1", "relative_enthalpy_kj_per_mol": 104}
{"isomer": "C=C[C@H](C#CC)C[C@H](C=C)c1ccc(N)cc1", "relative_enthalpy_kj_per_mol": 226}

**C10H10O4 (±3 kJ/mol)**

{"isomer": "CC(=O)Oc1cccc(CC(=O)O)c1", "relative_enthalpy_kj_per_mol": 0}
{"isomer": "O=C(O)c1cccc(C(=O)CCO)c1", "relative_enthalpy_kj_per_mol": 25}
{"isomer": "COC(=O)c1cccc(C(=O)CO)c1", "relative_enthalpy_kj_per_mol": 70}
{"isomer": "CC(=O)Oc1cccc(C(=O)CO)c1", "relative_enthalpy_kj_per_mol": 72}
{"isomer": "O=C(O)CC(=O)COc1ccccc1", "relative_enthalpy_kj_per_mol": 82}
{"isomer": "COCC(=O)c1cccc(C(=O)O)c1", "relative_enthalpy_kj_per_mol": 87}
{"isomer": "O=C(CCO)C(=O)Oc1ccccc1", "relative_enthalpy_kj_per_mol": 122}
{"isomer": "O=CCOC(=O)COc1ccccc1", "relative_enthalpy_kj_per_mol": 156}
{"isomer": "O=CCC(=O)[C@H](O)Oc1ccccc1", "relative_enthalpy_kj_per_mol": 157}
{"isomer": "CC(=O)/C(O)=C/C(=O)Cc1ccco1", "relative_enthalpy_kj_per_mol": 165}
{"isomer": "CC(=O)/C=C/C(=O)OCc1ccco1", "relative_enthalpy_kj_per_mol": 188}
{"isomer": "COC(=O)[C@H]1O[C@@H]1Oc1ccccc1", "relative_enthalpy_kj_per_mol": 219}